## Calculated enthalpies of homolysis of COC(N)C(=O)O (isolated molecules, 298.15 K, machine-learned potential, ±0.019 eV)

bond	radicals formed	enthalpy of homolysis (eV)
C-O	[CH3] + NC([O])C(=O)O	3.697
C-O	C[O] + N[CH]C(=O)O	2.960
C-N	CO[CH]C(=O)O + [NH2]	3.410
C-C	CO[CH]N + O=[C]O	3.686
C-O	COC(N)[C]=O + [OH]	4.687
C-H	[CH2]OC(N)C(=O)O + [H]	4.202
C-H	CO[C](N)C(=O)O + [H]	3.518
N-H	COC([NH])C(=O)O + [H]	4.380
O-H	COC(N)C([O])=O + [H]	4.780